Conformers (calculated, gas phase, atoms numbered as in the SMILES, hydrogens last, ±0.4 kJ/mol):

OCCc1nsc2ccccc12

| conformer | shape | energy above the lowest (kJ/mol) |
| --- | --- | --- |
| 1 | H13-O1-C2-C3 66°; O1-C2-C3-C4 -65°; C2-C3-C4-N5 8°; hydrogen bond O1-H···N5 2.16 Å | 0.00 |
| 2 | H13-O1-C2-C3 -69°; O1-C2-C3-C4 65°; C2-C3-C4-N5 91° | 8.10 |
| 3 | H13-O1-C2-C3 68°; O1-C2-C3-C4 175°; C2-C3-C4-N5 96° | 11.78 |
| 4 | H13-O1-C2-C3 67°; O1-C2-C3-C4 180°; C2-C3-C4-N5 -92° | 14.48 |

C=CC[C@@H](C#N)P(C)C

| conformer | shape | energy above the lowest (kJ/mol) |
| --- | --- | --- |
| 1 | C1-C2-C3-C4 118°; C2-C3-C4-C5 62°; C3-C4-P7-C8 -75° | 0.00 |
| 2 | C1-C2-C3-C4 -122°; C2-C3-C4-C5 -59°; C3-C4-P7-C8 172° | 2.02 |
| 3 | C1-C2-C3-C4 0°; C2-C3-C4-C5 68°; C3-C4-P7-C8 -175° | 2.84 |
| 4 | C1-C2-C3-C4 -117°; C2-C3-C4-C5 169°; C3-C4-P7-C8 -178° | 3.49 |
| 5 | C1-C2-C3-C4 129°; C2-C3-C4-C5 -179°; C3-C4-P7-C8 -169° | 4.05 |

COCC1=CCC[C@@H]1C(=O)O

| conformer | shape | energy above the lowest (kJ/mol) |
| --- | --- | --- |
| 1 | C1-O2-C3-C4 -74°; O2-C3-C4-C5 116°; C7-C8-C9-O10 -58°; C8-C9-O11-H23 -180° | 0.00 |
| 2 | C1-O2-C3-C4 70°; O2-C3-C4-C5 -132°; C7-C8-C9-O10 -4°; C8-C9-O11-H23 6°; hydrogen bond O11-H···O2 1.84 Å | 0.26 |
| 3 | C1-O2-C3-C4 -175°; O2-C3-C4-C5 -126°; C7-C8-C9-O10 -12°; C8-C9-O11-H23 178° | 1.05 |
| 4 | C1-O2-C3-C4 68°; O2-C3-C4-C5 -129°; C7-C8-C9-O10 -102°; C8-C9-O11-H23 -179° | 2.72 |
| 5 | C1-O2-C3-C4 179°; O2-C3-C4-C5 -4°; C7-C8-C9-O10 -13°; C8-C9-O11-H23 178° | 3.11 |

C=C(NC)c1ccns1

| conformer | shape | energy above the lowest (kJ/mol) |
| --- | --- | --- |
| 1 | C1-C2-N3-C4 -7°; C1-C2-C5-C6 32° | 0.00 |
| 2 | C1-C2-N3-C4 9°; C1-C2-C5-C6 148° | 0.43 |
| 3 | C1-C2-N3-C4 14°; C1-C2-C5-C6 -143° | 6.21 |
| 4 | C1-C2-N3-C4 125°; C1-C2-C5-C6 143° | 11.83 |

CC(=O)O[C@@H](CC(F)F)c1ccc(C)cc1

| conformer | shape | energy above the lowest (kJ/mol) |
| --- | --- | --- |
| 1 | C1-C2-O4-C5 176°; C2-O4-C5-C6 161°; O4-C5-C6-C7 -63°; C5-C6-C7-F8 180°; O4-C5-C10-C11 -55° | 0.00 |
| 2 | C1-C2-O4-C5 176°; C2-O4-C5-C6 159°; O4-C5-C6-C7 -179°; C5-C6-C7-F8 62°; O4-C5-C10-C11 125° | 0.77 |
| 3 | C1-C2-O4-C5 179°; C2-O4-C5-C6 83°; O4-C5-C6-C7 176°; C5-C6-C7-F8 61°; O4-C5-C10-C11 -50° | 2.84 |
| 4 | C1-C2-O4-C5 -177°; C2-O4-C5-C6 95°; O4-C5-C6-C7 -63°; C5-C6-C7-F8 75°; O4-C5-C10-C11 136° | 2.90 |
| 5 | C1-C2-O4-C5 -178°; C2-O4-C5-C6 76°; O4-C5-C6-C7 62°; C5-C6-C7-F8 171°; O4-C5-C10-C11 158° | 5.56 |

CC(=O)N(C)CC(N)=O

| conformer | shape | energy above the lowest (kJ/mol) |
| --- | --- | --- |
| 1 | C1-C2-N4-C5 -12°; C2-N4-C6-C7 86°; N4-C6-C7-N8 -77°; C6-C7-N8-H18 9°; hydrogen bond N8-H···O3 2.05 Å | 0.00 |
| 2 | C1-C2-N4-C5 -179°; C2-N4-C6-C7 94°; N4-C6-C7-N8 -10°; C6-C7-N8-H18 179° | 10.93 |